**Computed acidities (isolated molecules, 298.15 K, ±0.017 eV)**

NC=CCN:

ion formed	atom	deprotonation enthalpy (eV)
[NH-]C=CCN	N	16.155
[NH-]CC=CN	N	16.936

NC=CN:

ion formed	atom	deprotonation enthalpy (eV)
[NH-]C=CN	N	16.354

NC=CO:

ion formed	atom	deprotonation enthalpy (eV)
NC=C[O-]	O	15.561
[NH-]C=CO	N	16.177

NC=COC(F)(F)F:

ion formed	atom	deprotonation enthalpy (eV)
[NH-]C=COC(F)(F)F	N	15.727